Conformers (computed, isolated molecules, atoms numbered as in the SMILES, hydrogens last, ±0.1 kcal/mol):

C[C@@H]1[C@@H](NS(=O)(=O)c2nnn[nH]2)CCSC[C@@H]1N:

conformer  shape                                                                                                                                          energy above the lowest (kcal/mol)
1          C2-C3-N4-S5 -97°; C3-N4-S5-O6 61°; N4-S5-C8-N9 -97°; C16-C17-N18-H33 -178°; hydrogen bond N12-H···N18 2.02 Å; hydrogen bond N18-H···O6 2.28 Å  0.00
2          C2-C3-N4-S5 -110°; C3-N4-S5-O6 49°; N4-S5-C8-N9 -42°; C16-C17-N18-H33 -48°                                                                     1.59
3          C2-C3-N4-S5 -115°; C3-N4-S5-O6 43°; N4-S5-C8-N9 52°; C16-C17-N18-H33 168°                                                                      1.89
4          C2-C3-N4-S5 -145°; C3-N4-S5-O6 180°; N4-S5-C8-N9 59°; C16-C17-N18-H33 87°                                                                      2.76
5          C2-C3-N4-S5 -123°; C3-N4-S5-O6 39°; N4-S5-C8-N9 54°; C16-C17-N18-H33 149°                                                                      3.56

O=[N+]([O-])CSSCCCl:

conformer  shape                                                                                       energy above the lowest (kcal/mol)
1          O1-N2-C4-S5 86°; N2-C4-S5-S6 84°; C4-S5-S6-C7 -90°; S5-S6-C7-C8 -66°; S6-C7-C8-Cl9 -178°    0.00
2          O1-N2-C4-S5 -70°; N2-C4-S5-S6 -76°; C4-S5-S6-C7 86°; S5-S6-C7-C8 57°; S6-C7-C8-Cl9 63°      0.26
3          O1-N2-C4-S5 111°; N2-C4-S5-S6 -76°; C4-S5-S6-C7 104°; S5-S6-C7-C8 -71°; S6-C7-C8-Cl9 -174°  0.49
4          O1-N2-C4-S5 110°; N2-C4-S5-S6 -69°; C4-S5-S6-C7 -85°; S5-S6-C7-C8 -70°; S6-C7-C8-Cl9 179°   1.44
5          O1-N2-C4-S5 128°; N2-C4-S5-S6 -83°; C4-S5-S6-C7 98°; S5-S6-C7-C8 -87°; S6-C7-C8-Cl9 -60°    1.48

15
O=[N+]([O-])CSSCCCl conformer 1, 0.00 kcal/mol
O -0.9227 2.2799 -1.7744
N -1.3382 1.6462 -0.8200
O -1.2027 1.9515 0.3561
C -2.0411 0.3587 -1.1079
S -0.8703 -1.0017 -1.2489
S -0.5737 -1.5776 0.6773
C 0.8244 -0.5596 1.2307
C 2.0916 -0.9031 0.4838
Cl 3.4427 0.0874 1.1005
H -2.5239 0.4753 -2.0735
H -2.7410 0.1824 -0.2989
H 0.5731 0.4939 1.1411
H 0.9233 -0.8019 2.2897
H 2.3634 -1.9452 0.6204
H 1.9952 -0.6863 -0.5759

15
O=[N+]([O-])CSSCCCl conformer 2, 0.26 kcal/mol
O 0.9203 0.2735 -2.3929
N 1.2949 -0.5519 -1.5775
O 2.2881 -0.4577 -0.8708
C 0.4428 -1.7695 -1.3937
S -1.1055 -1.3567 -0.5775
S -0.5440 -1.0932 1.3548
C -0.0200 0.6462 1.4128
C -1.0640 1.6434 0.9702
Cl -2.4935 1.6265 2.0322
H 1.0204 -2.4795 -0.8137
H 0.1990 -2.1325 -2.3888
H 0.2388 0.7992 2.4615
H 0.8834 0.7702 0.8169
H -1.4074 1.4335 -0.0390
H -0.6530 2.6486 1.0055

15
O=[N+]([O-])CSSCCCl conformer 3, 0.49 kcal/mol
O 1.4537 0.3041 -1.7274
N 0.6305 -0.5978 -1.7682
O -0.4205 -0.5757 -2.3871
C 0.9232 -1.8166 -0.9549
S -0.1867 -1.9993 0.4487
S 0.5201 -0.6368 1.7857
C -0.6748 0.7267 1.6908
C -0.6042 1.5303 0.4143
Cl -1.7112 2.9273 0.5463
H 0.7474 -2.6733 -1.6007
H 1.9559 -1.7427 -0.6358
H -0.4132 1.3491 2.5479
H -1.6756 0.3323 1.8514
H 0.3926 1.9184 0.2327
H -0.9372 0.9542 -0.4436

15
O=[N+]([O-])CSSCCCl conformer 4, 1.44 kcal/mol
O -2.6378 1.9851 0.3355
N -2.2982 1.7638 -0.8162
O -3.0373 1.6919 -1.7823
C -0.8372 1.5465 -1.0542
S -0.4752 -0.1634 -1.4797
S -0.8431 -1.1385 0.2656
C 0.7227 -0.9473 1.1619
C 1.8282 -1.7651 0.5370
Cl 3.3492 -1.5123 1.4391
H -0.3221 1.8624 -0.1545
H -0.5642 2.1476 -1.9181
H 0.9909 0.1063 1.2107
H 0.5102 -1.2896 2.1750
H 1.6031 -2.8263 0.5696
H 2.0108 -1.4610 -0.4892